Reaction thermochemistry (calculated, gas phase, 298.15 K, ±0.05 eV):

reaction	type	heat of reaction (eV)
FC(F)c1c(CSc2nnsn2)cnc2ccnnc12 + methane, C = CSc1nnsn1 + Cc1cnc2ccnnc2c1C(F)F	exchange of groups with methane	0.050
FC(F)c1c(CSc2nnsn2)cnc2ccnnc12 + nitric acid, O[N+](=O)[O-] = O=[N+]([O-])c1cnnc2c(C(F)F)c(CSc3nnsn3)cnc12 + water, O	nitration of the aromatic ring with nitric acid	-0.859
FC(F)c1c(CSc2nnsn2)cnc2ccnnc12 + chlorine, ClCl = FC(F)(Cl)c1c(CSc2nnsn2)cnc2ccnnc12 + hydrogen chloride, Cl	chlorination of a saturated carbon	-1.037
FC(F)c1c(CSc2nnsn2)cnc2ccnnc12 + chlorine, ClCl = FC(F)c1c(CSc2nnsn2)c(Cl)nc2ccnnc12 + hydrogen chloride, Cl	chlorination of the aromatic ring	-1.250